Conformers, calculated (isolated molecules, atoms numbered as in the SMILES, hydrogens last, from a machine-learned potential, ±0.004 eV)

**N=C(N)CO**

conformer: shape | relative energy (eV)
1: N1-C2-N3-H7 19°; N1-C2-C4-O5 0°; C2-C4-O5-H11 0°; hydrogen bond O5-H···N1 1.97 Å | 0.000
2: N1-C2-N3-H7 -15°; N1-C2-C4-O5 -166°; C2-C4-O5-H11 68° | 0.068
3: N1-C2-N3-H7 157°; N1-C2-C4-O5 -151°; C2-C4-O5-H11 -165° | 0.079
4: N1-C2-N3-H7 160°; N1-C2-C4-O5 -152°; C2-C4-O5-H11 -171° | 0.094

**N=C(N)C[N+](=O)[O-]**

1: N1-C2-N3-H9 160°; N1-C2-C4-N5 -124°; C2-C4-N5-O6 -65°; hydrogen bond N3-H···O6 2.12 Å | 0.000
2: N1-C2-N3-H9 156°; N1-C2-C4-N5 -119°; C2-C4-N5-O6 -69°; hydrogen bond N3-H···O6 2.19 Å | 0.003
3: N1-C2-N3-H9 -11°; N1-C2-C4-N5 -78°; C2-C4-N5-O6 -95° | 0.122

**N=C(N)Cc1ccc([N+](=O)[O-])cc1**

1: N1-C2-N3-H15 13°; N1-C2-C4-C5 -124°; C2-C4-C5-C6 -120°; C7-C8-N9-O10 -180° | 0.000
2: N1-C2-N3-H15 18°; N1-C2-C4-C5 -112°; C2-C4-C5-C6 63°; C7-C8-N9-O10 -179° | 0.016
3: N1-C2-N3-H15 164°; N1-C2-C4-C5 109°; C2-C4-C5-C6 120°; C7-C8-N9-O10 -1° | 0.044
4: N1-C2-N3-H15 -14°; N1-C2-C4-C5 -58°; C2-C4-C5-C6 -59°; C7-C8-N9-O10 179° | 0.058